## Bond strengths, calculated (gas phase, 298.15 K, machine-learned potential, ±0.6 kcal/mol)

### C=CCOC(=O)COc1ccccc1

{"bond": "C-O", "radicals_formed": "[CH2]C(=O)OCC=C + [O]c1ccccc1", "bond_dissociation_enthalpy_kcal_per_mol": 60.4}
{"bond": "C-O", "radicals_formed": "[CH2]C=C + [O]C(=O)COc1ccccc1", "bond_dissociation_enthalpy_kcal_per_mol": 76.0}
{"bond": "C-H", "radicals_formed": "C=C[CH]OC(=O)COc1ccccc1 + [H]", "bond_dissociation_enthalpy_kcal_per_mol": 84.4}
{"bond": "C-C", "radicals_formed": "C=CCO[C]=O + [CH2]Oc1ccccc1", "bond_dissociation_enthalpy_kcal_per_mol": 88.7}
{"bond": "C-H", "radicals_formed": "C=CCOC(=O)[CH]Oc1ccccc1 + [H]", "bond_dissociation_enthalpy_kcal_per_mol": 90.1}
{"bond": "C-O", "radicals_formed": "C=CC[O] + O=[C]COc1ccccc1", "bond_dissociation_enthalpy_kcal_per_mol": 100.3}
{"bond": "C-C", "radicals_formed": "[CH]=C + [CH2]OC(=O)COc1ccccc1", "bond_dissociation_enthalpy_kcal_per_mol": 100.5}
{"bond": "C-O", "radicals_formed": "C=CCOC(=O)C[O] + [c]1ccccc1", "bond_dissociation_enthalpy_kcal_per_mol": 102.9}
{"bond": "C-H", "radicals_formed": "C=[C]COC(=O)COc1ccccc1 + [H]", "bond_dissociation_enthalpy_kcal_per_mol": 109.2}
{"bond": "C-H", "radicals_formed": "[CH]=CCOC(=O)COc1ccccc1 + [H]", "bond_dissociation_enthalpy_kcal_per_mol": 111.8}
{"bond": "C-H", "radicals_formed": "C=CCOC(=O)COc1[c]cccc1 + [H]", "bond_dissociation_enthalpy_kcal_per_mol": 112.5}
{"bond": "C-H", "radicals_formed": "C=CCOC(=O)COc1c[c]ccc1 + [H]", "bond_dissociation_enthalpy_kcal_per_mol": 112.7}
{"bond": "C-H", "radicals_formed": "C=CCOC(=O)COc1cc[c]cc1 + [H]", "bond_dissociation_enthalpy_kcal_per_mol": 113.8}

### C=CCOC(=O)C[SiH3]

{"bond": "C-O", "radicals_formed": "[CH2]C=C + [O]C(=O)C[SiH3]", "bond_dissociation_enthalpy_kcal_per_mol": 73.4}
{"bond": "C-H", "radicals_formed": "C=C[CH]OC(=O)C[SiH3] + [H]", "bond_dissociation_enthalpy_kcal_per_mol": 83.1}
{"bond": "C-Si", "radicals_formed": "[CH2]C(=O)OCC=C + [SiH3]", "bond_dissociation_enthalpy_kcal_per_mol": 83.8}
{"bond": "C-C", "radicals_formed": "C=CCO[C]=O + [CH2][SiH3]", "bond_dissociation_enthalpy_kcal_per_mol": 92.1}
{"bond": "Si-H", "radicals_formed": "C=CCOC(=O)C[SiH2] + [H]", "bond_dissociation_enthalpy_kcal_per_mol": 92.5}
{"bond": "C-H", "radicals_formed": "C=CCOC(=O)[CH][SiH3] + [H]", "bond_dissociation_enthalpy_kcal_per_mol": 96.2}
{"bond": "C-C", "radicals_formed": "[CH]=C + [CH2]OC(=O)C[SiH3]", "bond_dissociation_enthalpy_kcal_per_mol": 99.3}
{"bond": "C-O", "radicals_formed": "C=CC[O] + O=[C]C[SiH3]", "bond_dissociation_enthalpy_kcal_per_mol": 99.6}
{"bond": "C-H", "radicals_formed": "C=[C]COC(=O)C[SiH3] + [H]", "bond_dissociation_enthalpy_kcal_per_mol": 109.6}
{"bond": "C-H", "radicals_formed": "[CH]=CCOC(=O)C[SiH3] + [H]", "bond_dissociation_enthalpy_kcal_per_mol": 111.6}

### C=CCOC(=O)Cc1ccc(C(F)(F)F)cc1

{"bond": "C-O", "radicals_formed": "[CH2]C=C + [O]C(=O)Cc1ccc(C(F)(F)F)cc1", "bond_dissociation_enthalpy_kcal_per_mol": 75.1}
{"bond": "C-C", "radicals_formed": "C=CCO[C]=O + [CH2]c1ccc(C(F)(F)F)cc1", "bond_dissociation_enthalpy_kcal_per_mol": 81.0}
{"bond": "C-H", "radicals_formed": "C=C[CH]OC(=O)Cc1ccc(C(F)(F)F)cc1 + [H]", "bond_dissociation_enthalpy_kcal_per_mol": 84.2}
{"bond": "C-H", "radicals_formed": "C=CCOC(=O)[CH]c1ccc(C(F)(F)F)cc1 + [H]", "bond_dissociation_enthalpy_kcal_per_mol": 85.5}
{"bond": "C-C", "radicals_formed": "[CH2]C(=O)OCC=C + FC(F)(F)c1cc[c]cc1", "bond_dissociation_enthalpy_kcal_per_mol": 99.5}
{"bond": "C-C", "radicals_formed": "[CH]=C + [CH2]OC(=O)Cc1ccc(C(F)(F)F)cc1", "bond_dissociation_enthalpy_kcal_per_mol": 100.5}
{"bond": "C-O", "radicals_formed": "C=CC[O] + O=[C]Cc1ccc(C(F)(F)F)cc1", "bond_dissociation_enthalpy_kcal_per_mol": 100.9}
{"bond": "C-H", "radicals_formed": "C=[C]COC(=O)Cc1ccc(C(F)(F)F)cc1 + [H]", "bond_dissociation_enthalpy_kcal_per_mol": 109.1}
{"bond": "C-C", "radicals_formed": "C=CCOC(=O)Cc1cc[c]cc1 + F[C](F)F", "bond_dissociation_enthalpy_kcal_per_mol": 110.7}
{"bond": "C-H", "radicals_formed": "[CH]=CCOC(=O)Cc1ccc(C(F)(F)F)cc1 + [H]", "bond_dissociation_enthalpy_kcal_per_mol": 112.0}
{"bond": "C-H", "radicals_formed": "C=CCOC(=O)Cc1[c]cc(C(F)(F)F)cc1 + [H]", "bond_dissociation_enthalpy_kcal_per_mol": 113.7}
{"bond": "C-H", "radicals_formed": "C=CCOC(=O)Cc1c[c]c(C(F)(F)F)cc1 + [H]", "bond_dissociation_enthalpy_kcal_per_mol": 114.2}
{"bond": "C-F", "radicals_formed": "C=CCOC(=O)Cc1ccc([C](F)F)cc1 + [F]", "bond_dissociation_enthalpy_kcal_per_mol": 119.2}

### C=CCOC(=O)Cc1ccc(C)cc1

{"bond": "C-O", "radicals_formed": "[CH2]C=C + Cc1ccc(CC([O])=O)cc1", "bond_dissociation_enthalpy_kcal_per_mol": 74.4}
{"bond": "C-C", "radicals_formed": "C=CCO[C]=O + [CH2]c1ccc(C)cc1", "bond_dissociation_enthalpy_kcal_per_mol": 81.2}
{"bond": "C-H", "radicals_formed": "C=C[CH]OC(=O)Cc1ccc(C)cc1 + [H]", "bond_dissociation_enthalpy_kcal_per_mol": 84.1}
{"bond": "C-H", "radicals_formed": "C=CCOC(=O)[CH]c1ccc(C)cc1 + [H]", "bond_dissociation_enthalpy_kcal_per_mol": 84.5}
{"bond": "C-H", "radicals_formed": "[CH2]c1ccc(CC(=O)OCC=C)cc1 + [H]", "bond_dissociation_enthalpy_kcal_per_mol": 90.3}
{"bond": "C-C", "radicals_formed": "[CH2]C(=O)OCC=C + Cc1cc[c]cc1", "bond_dissociation_enthalpy_kcal_per_mol": 99.5}
{"bond": "C-C", "radicals_formed": "[CH]=C + [CH2]OC(=O)Cc1ccc(C)cc1", "bond_dissociation_enthalpy_kcal_per_mol": 100.4}
{"bond": "C-O", "radicals_formed": "C=CC[O] + Cc1ccc(C[C]=O)cc1", "bond_dissociation_enthalpy_kcal_per_mol": 100.8}
{"bond": "C-C", "radicals_formed": "C=CCOC(=O)Cc1cc[c]cc1 + [CH3]", "bond_dissociation_enthalpy_kcal_per_mol": 103.5}
{"bond": "C-H", "radicals_formed": "C=[C]COC(=O)Cc1ccc(C)cc1 + [H]", "bond_dissociation_enthalpy_kcal_per_mol": 109.0}
{"bond": "C-H", "radicals_formed": "[CH]=CCOC(=O)Cc1ccc(C)cc1 + [H]", "bond_dissociation_enthalpy_kcal_per_mol": 112.6}
{"bond": "C-H", "radicals_formed": "C=CCOC(=O)Cc1c[c]c(C)cc1 + [H]", "bond_dissociation_enthalpy_kcal_per_mol": 112.6}
{"bond": "C-H", "radicals_formed": "C=CCOC(=O)Cc1[c]cc(C)cc1 + [H]", "bond_dissociation_enthalpy_kcal_per_mol": 113.1}

### C=CCOC(=O)Cc1ccc(N)cc1

{"bond": "C-O", "radicals_formed": "[CH2]C=C + Nc1ccc(CC([O])=O)cc1", "bond_dissociation_enthalpy_kcal_per_mol": 74.0}
{"bond": "C-C", "radicals_formed": "C=CCO[C]=O + [CH2]c1ccc(N)cc1", "bond_dissociation_enthalpy_kcal_per_mol": 80.7}
{"bond": "C-H", "radicals_formed": "C=CCOC(=O)[CH]c1ccc(N)cc1 + [H]", "bond_dissociation_enthalpy_kcal_per_mol": 82.7}
{"bond": "C-H", "radicals_formed": "C=C[CH]OC(=O)Cc1ccc(N)cc1 + [H]", "bond_dissociation_enthalpy_kcal_per_mol": 84.0}
{"bond": "N-H", "radicals_formed": "C=CCOC(=O)Cc1ccc([NH])cc1 + [H]", "bond_dissociation_enthalpy_kcal_per_mol": 90.8}
{"bond": "C-C", "radicals_formed": "[CH2]C(=O)OCC=C + Nc1cc[c]cc1", "bond_dissociation_enthalpy_kcal_per_mol": 100.2}
{"bond": "C-C", "radicals_formed": "[CH]=C + [CH2]OC(=O)Cc1ccc(N)cc1", "bond_dissociation_enthalpy_kcal_per_mol": 100.4}
{"bond": "C-O", "radicals_formed": "C=CC[O] + Nc1ccc(C[C]=O)cc1", "bond_dissociation_enthalpy_kcal_per_mol": 100.6}
{"bond": "C-N", "radicals_formed": "C=CCOC(=O)Cc1cc[c]cc1 + [NH2]", "bond_dissociation_enthalpy_kcal_per_mol": 104.3}
{"bond": "C-H", "radicals_formed": "C=[C]COC(=O)Cc1ccc(N)cc1 + [H]", "bond_dissociation_enthalpy_kcal_per_mol": 108.9}
{"bond": "C-H", "radicals_formed": "[CH]=CCOC(=O)Cc1ccc(N)cc1 + [H]", "bond_dissociation_enthalpy_kcal_per_mol": 111.5}
{"bond": "C-H", "radicals_formed": "C=CCOC(=O)Cc1[c]cc(N)cc1 + [H]", "bond_dissociation_enthalpy_kcal_per_mol": 112.9}
{"bond": "C-H", "radicals_formed": "C=CCOC(=O)Cc1c[c]c(N)cc1 + [H]", "bond_dissociation_enthalpy_kcal_per_mol": 113.2}

### C=CCOC(=O)Cc1ccc([N+](=O)[O-])cc1

{"bond": "C-N", "radicals_formed": "C=CCOC(=O)Cc1cc[c]cc1 + O=[N+][O-]", "bond_dissociation_enthalpy_kcal_per_mol": 73.2}
{"bond": "C-O", "radicals_formed": "[CH2]C=C + [O]C(=O)Cc1ccc([N+](=O)[O-])cc1", "bond_dissociation_enthalpy_kcal_per_mol": 74.9}
{"bond": "C-C", "radicals_formed": "C=CCO[C]=O + [CH2]c1ccc([N+](=O)[O-])cc1", "bond_dissociation_enthalpy_kcal_per_mol": 79.8}
{"bond": "C-H", "radicals_formed": "C=C[CH]OC(=O)Cc1ccc([N+](=O)[O-])cc1 + [H]", "bond_dissociation_enthalpy_kcal_per_mol": 83.9}
{"bond": "C-H", "radicals_formed": "C=CCOC(=O)[CH]c1ccc([N+](=O)[O-])cc1 + [H]", "bond_dissociation_enthalpy_kcal_per_mol": 84.8}
{"bond": "C-C", "radicals_formed": "[CH2]C(=O)OCC=C + O=[N+]([O-])c1cc[c]cc1", "bond_dissociation_enthalpy_kcal_per_mol": 99.2}
{"bond": "C-C", "radicals_formed": "[CH]=C + [CH2]OC(=O)Cc1ccc([N+](=O)[O-])cc1", "bond_dissociation_enthalpy_kcal_per_mol": 100.0}
{"bond": "C-O", "radicals_formed": "C=CC[O] + O=[C]Cc1ccc([N+](=O)[O-])cc1", "bond_dissociation_enthalpy_kcal_per_mol": 100.5}
{"bond": "C-H", "radicals_formed": "C=[C]COC(=O)Cc1ccc([N+](=O)[O-])cc1 + [H]", "bond_dissociation_enthalpy_kcal_per_mol": 110.1}
{"bond": "C-H", "radicals_formed": "[CH]=CCOC(=O)Cc1ccc([N+](=O)[O-])cc1 + [H]", "bond_dissociation_enthalpy_kcal_per_mol": 112.0}
{"bond": "C-H", "radicals_formed": "C=CCOC(=O)Cc1[c]cc([N+](=O)[O-])cc1 + [H]", "bond_dissociation_enthalpy_kcal_per_mol": 113.9}
{"bond": "C-H", "radicals_formed": "C=CCOC(=O)Cc1c[c]c([N+](=O)[O-])cc1 + [H]", "bond_dissociation_enthalpy_kcal_per_mol": 115.5}

### C=CCOC(=O)Cc1ccccc1

{"bond": "C-O", "radicals_formed": "[CH2]C=C + [O]C(=O)Cc1ccccc1", "bond_dissociation_enthalpy_kcal_per_mol": 74.6}
{"bond": "C-C", "radicals_formed": "C=CCO[C]=O + [CH2]c1ccccc1", "bond_dissociation_enthalpy_kcal_per_mol": 81.3}
{"bond": "C-H", "radicals_formed": "C=C[CH]OC(=O)Cc1ccccc1 + [H]", "bond_dissociation_enthalpy_kcal_per_mol": 84.0}
{"bond": "C-H", "radicals_formed": "C=CCOC(=O)[CH]c1ccccc1 + [H]", "bond_dissociation_enthalpy_kcal_per_mol": 85.0}
{"bond": "C-C", "radicals_formed": "[CH2]C(=O)OCC=C + [c]1ccccc1", "bond_dissociation_enthalpy_kcal_per_mol": 99.1}
{"bond": "C-C", "radicals_formed": "[CH]=C + [CH2]OC(=O)Cc1ccccc1", "bond_dissociation_enthalpy_kcal_per_mol": 100.3}
{"bond": "C-O", "radicals_formed": "C=CC[O] + O=[C]Cc1ccccc1", "bond_dissociation_enthalpy_kcal_per_mol": 100.7}
{"bond": "C-H", "radicals_formed": "C=[C]COC(=O)Cc1ccccc1 + [H]", "bond_dissociation_enthalpy_kcal_per_mol": 109.0}
{"bond": "C-H", "radicals_formed": "[CH]=CCOC(=O)Cc1ccccc1 + [H]", "bond_dissociation_enthalpy_kcal_per_mol": 111.7}
{"bond": "C-H", "radicals_formed": "C=CCOC(=O)Cc1c[c]ccc1 + [H]", "bond_dissociation_enthalpy_kcal_per_mol": 112.7}
{"bond": "C-H", "radicals_formed": "C=CCOC(=O)Cc1cc[c]cc1 + [H]", "bond_dissociation_enthalpy_kcal_per_mol": 112.9}
{"bond": "C-H", "radicals_formed": "C=CCOC(=O)Cc1[c]cccc1 + [H]", "bond_dissociation_enthalpy_kcal_per_mol": 113.3}

### C=CCOC(=O)Cc1cccs1

{"bond": "C-O", "radicals_formed": "[CH2]C=C + [O]C(=O)Cc1cccs1", "bond_dissociation_enthalpy_kcal_per_mol": 74.5}
{"bond": "C-C", "radicals_formed": "C=CCO[C]=O + [CH2]c1cccs1", "bond_dissociation_enthalpy_kcal_per_mol": 77.8}
{"bond": "C-H", "radicals_formed": "C=CCOC(=O)[CH]c1cccs1 + [H]", "bond_dissociation_enthalpy_kcal_per_mol": 80.7}
{"bond": "C-H", "radicals_formed": "C=C[CH]OC(=O)Cc1cccs1 + [H]", "bond_dissociation_enthalpy_kcal_per_mol": 84.1}
{"bond": "C-C", "radicals_formed": "[CH]=C + [CH2]OC(=O)Cc1cccs1", "bond_dissociation_enthalpy_kcal_per_mol": 100.4}
{"bond": "C-O", "radicals_formed": "C=CC[O] + O=[C]Cc1cccs1", "bond_dissociation_enthalpy_kcal_per_mol": 100.5}
{"bond": "C-C", "radicals_formed": "[CH2]C(=O)OCC=C + [c]1cccs1", "bond_dissociation_enthalpy_kcal_per_mol": 103.4}
{"bond": "C-H", "radicals_formed": "C=[C]COC(=O)Cc1cccs1 + [H]", "bond_dissociation_enthalpy_kcal_per_mol": 109.0}
{"bond": "C-H", "radicals_formed": "[CH]=CCOC(=O)Cc1cccs1 + [H]", "bond_dissociation_enthalpy_kcal_per_mol": 111.7}
{"bond": "C-H", "radicals_formed": "C=CCOC(=O)Cc1c[c]cs1 + [H]", "bond_dissociation_enthalpy_kcal_per_mol": 115.5}
{"bond": "C-H", "radicals_formed": "C=CCOC(=O)Cc1[c]ccs1 + [H]", "bond_dissociation_enthalpy_kcal_per_mol": 115.9}
{"bond": "C-H", "radicals_formed": "C=CCOC(=O)Cc1cc[c]s1 + [H]", "bond_dissociation_enthalpy_kcal_per_mol": 117.8}